Calculated forces (±0.2 kcal/mol/Å), one bond to hydrogen stretched or pressed. Atoms in the order of the SMILES, hydrogens last

molecule                      bond    relaxed length (Å)  length (Å)  force on H, away from its neighbour (kcal/mol/Å)  energy above the relaxed shape (kcal/mol)
FC(F)(F)Oc1ccc(Oc2ccccc2)cc1  C7–H19  1.080               0.994       90.3                                              3.6